Conformers, calculated (isolated molecules, atoms numbered as in the SMILES, hydrogens last, ±0.1 kcal/mol)

CC#C[C@H]1C(=O)OC[C@@H]1C(N)=O

conformer	shape	relative energy (kcal/mol)
1	C8-C9-C10-N11 -173°; C9-C10-N11-H20 9°	0.00
2	C8-C9-C10-N11 -174°; C9-C10-N11-H20 10°	0.05
3	C8-C9-C10-N11 -38°; C9-C10-N11-H20 4°	2.51
4	C8-C9-C10-N11 175°; C9-C10-N11-H20 178°	3.11

c1coc([C@@H]2C=C[C@H](C3CC3)C=C2)c1

conformer	shape	relative energy (kcal/mol)
1	O3-C4-C5-C6 63°; C7-C8-C9-C10 82°	0.00
2	O3-C4-C5-C6 -75°; C7-C8-C9-C10 -44°	0.46
3	O3-C4-C5-C6 62°; C7-C8-C9-C10 -47°	0.79

c1coc([C@@H]2C=C[C@@H](C3CC3)C=C2)c1

conformer	shape	relative energy (kcal/mol)
1	O3-C4-C5-C6 -71°; C7-C8-C9-C10 -153°	0.00
2	O3-C4-C5-C6 63°; C7-C8-C9-C10 -82°	0.32
3	O3-C4-C5-C6 63°; C7-C8-C9-C10 45°	1.62
4	O3-C4-C5-C6 -118°; C7-C8-C9-C10 45°	1.98

CO[C@H](CO)[C@]1([N+](=O)[O-])C[C@H](N)[C@H]2[C@H]1C[C@@H](N(C)C)O[C@]2(Br)OC

conformer	shape	relative energy (kcal/mol)
1	C1-O2-C3-C4 -97°; O2-C3-C4-O5 180°; C3-C4-O5-H31 80°; O2-C3-C6-N7 -57°; C3-C6-N7-O8 -36°; hydrogen bond O5-H···N12 1.87 Å	0.00
2	C1-O2-C3-C4 -96°; O2-C3-C4-O5 179°; C3-C4-O5-H31 81°; O2-C3-C6-N7 -57°; C3-C6-N7-O8 -36°; hydrogen bond O5-H···N12 1.88 Å	0.55
3	C1-O2-C3-C4 -103°; O2-C3-C4-O5 70°; C3-C4-O5-H31 -173°; O2-C3-C6-N7 -177°; C3-C6-N7-O8 41°	1.23
4	C1-O2-C3-C4 -101°; O2-C3-C4-O5 74°; C3-C4-O5-H31 -173°; O2-C3-C6-N7 -54°; C3-C6-N7-O8 -47°	2.19
5	C1-O2-C3-C4 -156°; O2-C3-C4-O5 159°; C3-C4-O5-H31 -74°; O2-C3-C6-N7 -79°; C3-C6-N7-O8 -40°	4.91

CO[C@H](CO)[C@]1([N+](=O)[O-])C[C@H](N)[C@H]2[C@@H]1C[C@H](N(C)C)O[C@]2(Br)OC

conformer	shape	relative energy (kcal/mol)
1	C1-O2-C3-C4 71°; O2-C3-C4-O5 61°; C3-C4-O5-H31 -48°; O2-C3-C6-N7 78°; C3-C6-N7-O8 59°	0.00
2	C1-O2-C3-C4 -78°; O2-C3-C4-O5 -63°; C3-C4-O5-H31 -82°; O2-C3-C6-N7 167°; C3-C6-N7-O8 -101°; hydrogen bond O5-H···O8 2.24 Å	2.37
3	C1-O2-C3-C4 -77°; O2-C3-C4-O5 99°; C3-C4-O5-H31 175°; O2-C3-C6-N7 -62°; C3-C6-N7-O8 129°; hydrogen bond N12-H···O23 2.26 Å	3.49
4	C1-O2-C3-C4 72°; O2-C3-C4-O5 62°; C3-C4-O5-H31 -49°; O2-C3-C6-N7 78°; C3-C6-N7-O8 -124°	4.00
5	C1-O2-C3-C4 23°; O2-C3-C4-O5 63°; C3-C4-O5-H31 169°; O2-C3-C6-N7 -180°; C3-C6-N7-O8 -117°	4.55

CO[C@H](CO)[C@]1([N+](=O)[O-])C[C@H](N)[C@@H]2[C@H]1C[C@H](N(C)C)O[C@]2(Br)OC

conformer	shape	relative energy (kcal/mol)
1	C1-O2-C3-C4 -78°; O2-C3-C4-O5 123°; C3-C4-O5-H31 61°; O2-C3-C6-N7 179°; C3-C6-N7-O8 -151°; C11 on C13 axial; C6 on C14 equatorial; N17 on C16 equatorial; Br22 on C21 axial; O23 on C21 equatorial; hydrogen bond O5-H···O9 2.23 Å; hydrogen bond N12-H···O23 2.20 Å	0.00
2	C1-O2-C3-C4 -61°; O2-C3-C4-O5 -29°; C3-C4-O5-H31 -64°; O2-C3-C6-N7 65°; C3-C6-N7-O8 -137°; C11 on C13 axial; C6 on C14 equatorial; N17 on C16 equatorial; Br22 on C21 axial; O23 on C21 equatorial; hydrogen bond O5-H···O9 1.95 Å; hydrogen bond N12-H···O23 2.23 Å	1.25
3	C1-O2-C3-C4 -98°; O2-C3-C4-O5 158°; C3-C4-O5-H31 92°; O2-C3-C6-N7 171°; C3-C6-N7-O8 -99°; C11 on C13 axial; C6 on C14 equatorial; N17 on C16 equatorial; Br22 on C21 axial; O23 on C21 equatorial; hydrogen bond O5-H···O8 2.27 Å	2.61
4	C1-O2-C3-C4 -92°; O2-C3-C4-O5 157°; C3-C4-O5-H31 93°; O2-C3-C6-N7 171°; C3-C6-N7-O8 -98°; C11 on C13 axial; C6 on C14 equatorial; N17 on C16 equatorial; Br22 on C21 axial; O23 on C21 equatorial; hydrogen bond O5-H···O8 2.28 Å	2.85
5	C1-O2-C3-C4 8°; O2-C3-C4-O5 68°; C3-C4-O5-H31 68°; O2-C3-C6-N7 -170°; C3-C6-N7-O8 -139°; C11 on C13 axial; C6 on C14 equatorial; N17 on C16 equatorial; Br22 on C21 axial; O23 on C21 equatorial	3.94